Conformers of CN(C)[C@]1(CO[C@@H]2N[C@H]2P(C)C)CC[C@H](CO)C1, computed (gas phase, atoms numbered as in the SMILES, hydrogens last, ±0.1 kcal/mol)

conformer	shape	energy above the lowest (kcal/mol)
1	C1-N2-C4-C5 -50°; N2-C4-C5-O6 80°; C4-C5-O6-C7 -172°; C5-O6-C7-N8 -83°; N8-C9-P10-C11 152°; hydrogen bond O17-H···N2 1.86 Å	0.00
2	C1-N2-C4-C5 69°; N2-C4-C5-O6 -174°; C4-C5-O6-C7 -179°; C5-O6-C7-N8 -75°; N8-C9-P10-C11 170°	1.69
3	C1-N2-C4-C5 83°; N2-C4-C5-O6 -61°; C4-C5-O6-C7 178°; C5-O6-C7-N8 -86°; N8-C9-P10-C11 39°	1.74
4	C1-N2-C4-C5 170°; N2-C4-C5-O6 53°; C4-C5-O6-C7 170°; C5-O6-C7-N8 -77°; N8-C9-P10-C11 167°	2.02
5	C1-N2-C4-C5 174°; N2-C4-C5-O6 170°; C4-C5-O6-C7 -171°; C5-O6-C7-N8 154°; N8-C9-P10-C11 165°	2.44